Calculated conformers of C=C(C)C/C(O)=C\C1CCC1 (isolated molecules, atoms numbered as in the SMILES, hydrogens last, from a machine-learned potential, ±0.1 kcal/mol):

conformer: shape, relative energy (kcal/mol)
- 1: C1-C2-C4-C5 -108°; C2-C4-C5-O6 55°; C4-C5-O6-H19 -18°; C5-C7-C8-C9 -130°, 0.00
- 2: C1-C2-C4-C5 -114°; C2-C4-C5-O6 76°; C4-C5-O6-H19 -177°; C5-C7-C8-C9 -130°, 0.64
- 3: C1-C2-C4-C5 -122°; C2-C4-C5-O6 -99°; C4-C5-O6-H19 178°; C5-C7-C8-C9 -117°, 0.73
- 4: C1-C2-C4-C5 12°; C2-C4-C5-O6 91°; C4-C5-O6-H19 -177°; C5-C7-C8-C9 123°, 0.87
- 5: C1-C2-C4-C5 -108°; C2-C4-C5-O6 56°; C4-C5-O6-H19 -18°; C5-C7-C8-C9 132°, 1.40